Computed electron affinities of radicals (gas phase, 298.15 K, from a machine-learned potential, ±0.5 kcal/mol)

| radical | anion | electron affinity (kcal/mol) |
| --- | --- | --- |
| [NH]NC#CC1CCCN1 | [NH-]NC#CC1CCCN1 | 13.9 |
| [NH]CC1CCCC(P(=O)(O)O)C1 | [NH-]CC1CCCC(P(=O)(O)O)C1 | 21.8 |
| NNC#CC1CCC[N]1 | NNC#CC1CCC[N-]1 | 22.9 |
| N[N]C#CC1CCCN1 | N[N-]C#CC1CCCN1 | 29.9 |
| C=C[C](OC(C)=O)C(N)=O | C=C[C-](OC(C)=O)C(N)=O | 46.6 |
| [CH2]C(=O)OC(C=C)C(N)=O | C=CC(OC([CH2-])=O)C(N)=O | 55.7 |
| Clc1cccc2c1[N]C(Cc1ccccc1)=C2 | Clc1cccc2cc(Cc3ccccc3)[n-]c12 | 64.6 |
| CN(C)C[N]C(=O)NCC(F)(F)F | CN(C)C[N-]C(=O)NCC(F)(F)F | 67.6 |
| CN(C)CNC(=O)[N]CC(F)(F)F | CN(C)CNC(=O)[N-]CC(F)(F)F | 69.3 |
| C=Cn1nnc(C(=O)[N]c2ccccc2)n1 | C=Cn1nnc(C(=O)[N-]c2ccccc2)n1 | 73.5 |
| C=CC(OC(C)=O)C([NH])=O | C=CC(OC(C)=O)C([NH-])=O | 75.4 |
| [O]c1ccc(C(F)F)nn1 | [O-]c1ccc(C(F)F)nn1 | 82.6 |
| NCC1CCCC(P([O])(=O)O)C1 | NCC1CCCC(P(=O)([O-])O)C1 | 98.8 |